Isomers, computed (gas phase, 298.15 K):

C12H13F (±0.02 eV)

isomer: ΔH relative to the lowest isomer listed (eV)
- FC/C=C/C=C/Cc1ccccc1: 0.763
- Fc1ccc([C@H]2CC=CCC2)cc1: 0.000

C7H9BO2 (±0.009 eV)

- C#CC/C=C\C(=C)B(O)O: 0.041
- C#CC/C=C/C(=C)B(O)O: 0.000

C6H9BrO (±0.008 eV)

- Br/C=C\OCC1CC1: 0.022
- Br/C=C/OCC1CC1: 0.000

C6H15NSi (±0.008 eV)

- C[Si](C)(C)/C=C\CN: 0.078
- C[Si](C)(C)/C=C/CN: 0.000

C10H13Cl (±0.02 eV)

- C#C[C@H]1C[C@]2(Cl)CCCC[C@H]12: 2.221
- CCc1ccc(Cl)cc1CC: 0.000

C12H13F3 (±0.011 eV)

- CC(C)/C=C\c1ccc(C(F)(F)F)cc1: 0.087
- CC(C)/C=C/c1ccc(C(F)(F)F)cc1: 0.000

C9H14O3 (±0.01 eV)

- CC(C)[C@H]1CC[C@@H](C(=O)O)C1=O: 0.024
- CC(C)[C@H]1CC[C@H](C(=O)O)C1=O: 0.000

C5H4BrFO (±0.008 eV)

- C=C/C=C(/F)C(=O)Br: 0.089
- C=C/C=C(\F)C(=O)Br: 0.000